## Effects of one substituent, calculated (isolated molecules, 298.15 K, ±0.5 kcal/mol)

### Bond dissociation enthalpy

| substituent | molecule | product | bond dissociation enthalpy (kcal/mol) |
| --- | --- | --- | --- |
| tert-butyl | CC(C)(C)c1cccc(C(=O)OC[N+](=O)[O-])c1 | CC(C)(C)c1cccc(C(=O)O[CH][N+](=O)[O-])c1 + [H] | 96.7 |
| ethynyl | C#Cc1cccc(C(=O)OC[N+](=O)[O-])c1 | C#Cc1cccc(C(=O)O[CH][N+](=O)[O-])c1 + [H] | 100.0 |
| dimethylamino | CN(C)c1cccc(C(=O)OC[N+](=O)[O-])c1 | CN(C)c1cccc(C(=O)O[CH][N+](=O)[O-])c1 + [H] | 96.5 |
| carbamoyl | NC(=O)c1cccc(C(=O)OC[N+](=O)[O-])c1 | NC(=O)c1cccc(C(=O)O[CH][N+](=O)[O-])c1 + [H] | 100.0 |
| nitro | O=C(OC[N+](=O)[O-])c1cccc([N+](=O)[O-])c1 | O=C(O[CH][N+](=O)[O-])c1cccc([N+](=O)[O-])c1 + [H] | 97.9 |
| methoxy | COc1cccc(C(=O)OC[N+](=O)[O-])c1 | COc1cccc(C(=O)O[CH][N+](=O)[O-])c1 + [H] | 96.8 |
| fluoro | O=C(OC[N+](=O)[O-])c1cccc(F)c1 | O=C(O[CH][N+](=O)[O-])c1cccc(F)c1 + [H] | 97.2 |
| mercapto | O=C(OC[N+](=O)[O-])c1cccc(S)c1 | O=C(O[CH][N+](=O)[O-])c1cccc(S)c1 + [H] | 97.2 |
| methyl | Cc1cccc(C(=O)OC[N+](=O)[O-])c1 | Cc1cccc(C(=O)O[CH][N+](=O)[O-])c1 + [H] | 99.8 |
| hydroxy | O=C(OC[N+](=O)[O-])c1cccc(O)c1 | O=C(O[CH][N+](=O)[O-])c1cccc(O)c1 + [H] | 99.8 |
| aminomethyl | NCc1cccc(C(=O)OC[N+](=O)[O-])c1 | NCc1cccc(C(=O)O[CH][N+](=O)[O-])c1 + [H] | 99.7 |
| bromo | O=C(OC[N+](=O)[O-])c1cccc(Br)c1 | O=C(O[CH][N+](=O)[O-])c1cccc(Br)c1 + [H] | 100.1 |
| chloro | O=C(OC[N+](=O)[O-])c1cccc(Cl)c1 | O=C(O[CH][N+](=O)[O-])c1cccc(Cl)c1 + [H] | 100.1 |
| cyano | N#Cc1cccc(C(=O)OC[N+](=O)[O-])c1 | N#Cc1cccc(C(=O)O[CH][N+](=O)[O-])c1 + [H] | 97.7 |
| cyclopropyl | O=C(OC[N+](=O)[O-])c1cccc(C2CC2)c1 | O=C(O[CH][N+](=O)[O-])c1cccc(C2CC2)c1 + [H] | 99.7 |
| methoxycarbonyl | COC(=O)c1cccc(C(=O)OC[N+](=O)[O-])c1 | COC(=O)c1cccc(C(=O)O[CH][N+](=O)[O-])c1 + [H] | 100.0 |
| trifluoromethyl | O=C(OC[N+](=O)[O-])c1cccc(C(F)(F)F)c1 | O=C(O[CH][N+](=O)[O-])c1cccc(C(F)(F)F)c1 + [H] | 100.2 |
| carboxy | O=C(O)c1cccc(C(=O)OC[N+](=O)[O-])c1 | O=C(O)c1cccc(C(=O)O[CH][N+](=O)[O-])c1 + [H] | 100.0 |
| acetamido | CC(=O)Nc1cccc(C(=O)OC[N+](=O)[O-])c1 | CC(=O)Nc1cccc(C(=O)O[CH][N+](=O)[O-])c1 + [H] | 96.6 |
| acetoxy | CC(=O)Oc1cccc(C(=O)OC[N+](=O)[O-])c1 | CC(=O)Oc1cccc(C(=O)O[CH][N+](=O)[O-])c1 + [H] | 100.0 |

### Proton affinity

| substituent | molecule | product | proton affinity (kcal/mol) |
| --- | --- | --- | --- |
| 2-furyl | O=C(O)Cc1ccco1 | OC(=[OH+])Cc1ccco1 | 197.9 |
| isopropyl | CC(C)CC(=O)O | CC(C)CC(O)=[OH+] | 193.1 |
| 4-pyridyl | O=C(O)Cc1ccncc1 | OC(=[OH+])Cc1ccncc1 | 192.2 |
| methylthio | CSCC(=O)O | CSCC(O)=[OH+] | 192.9 |
| allyl | C=CCCC(=O)O | C=CCCC(O)=[OH+] | 199.0 |
| fluoro | O=C(O)CF | OC(=[OH+])CF | 184.2 |
| propynyl | CC#CCC(=O)O | CC#CCC(O)=[OH+] | 196.6 |
| methoxymethyl | COCCC(=O)O | COCCC(O)=[OH+] | 206.2 |
| nitro | O=C(O)C[N+](=O)[O-] | O=[N+]([O-])CC(O)=[OH+] | 184.6 |
| 4-(trifluoromethyl)phenyl | O=C(O)Cc1ccc(C(F)(F)F)cc1 | OC(=[OH+])Cc1ccc(C(F)(F)F)cc1 | 192.7 |
| chloromethyl | O=C(O)CCCl | OC(=[OH+])CCCl | 192.3 |
| bromo | O=C(O)CBr | OC(=[OH+])CBr | 187.6 |
| acetoxy | CC(=O)OCC(=O)O | CC(=O)OCC(O)=[OH+] | 192.0 |
| dihydroxyboryl | O=C(O)CB(O)O | OB(O)CC(O)=[OH+] | 198.8 |
| cyano | N#CCC(=O)O | N#CCC(O)=[OH+] | 178.6 |
| 4-fluorophenyl | O=C(O)Cc1ccc(F)cc1 | OC(=[OH+])Cc1ccc(F)cc1 | 195.8 |
| 2-hydroxyethyl | O=C(O)CCCO | OCCCC(O)=[OH+] | 209.8 |
| H | CC(=O)O | CC(O)=[OH+] | 188.0 |
| benzyl | O=C(O)CCc1ccccc1 | OC(=[OH+])CCc1ccccc1 | 201.0 |
| hydroxy | O=C(O)CO | OCC(O)=[OH+] | 190.8 |

| substituent | molecule | product | proton affinity (kcal/mol) |
| --- | --- | --- | --- |
| cyclopropyl | NCc1cnc(C2CC2)nc1 | NCc1cnc(C2CC2)[nH+]c1 | 225.9 |
| acetamido | CC(=O)Nc1ncc(CN)cn1 | CC(=O)Nc1ncc(CN)c[nH+]1 | 232.1 |
| hydroxymethyl | NCc1cnc(CO)nc1 | NCc1cnc(CO)[nH+]c1 | 226.2 |
| carbamoyl | NCc1cnc(C(N)=O)nc1 | NCc1cnc(C(N)=O)[nH+]c1 | 226.5 |
| methylsulfonyl | CS(=O)(=O)c1ncc(CN)cn1 | CS(=O)(=O)c1ncc(CN)c[nH+]1 | 216.7 |
| benzyl | NCc1cnc(Cc2ccccc2)nc1 | NCc1cnc(Cc2ccccc2)[nH+]c1 | 229.9 |
| mercapto | NCc1cnc(S)nc1 | NCc1cnc(S)[nH+]c1 | 219.6 |
| tert-butyl | CC(C)(C)c1ncc(CN)cn1 | CC(C)(C)c1ncc(CN)c[nH+]1 | 228.4 |
| methylthio | CSc1ncc(CN)cn1 | CSc1ncc(CN)c[nH+]1 | 224.4 |
| nitro | NCc1cnc([N+](=O)[O-])nc1 | NCc1cnc([N+](=O)[O-])[nH+]c1 | 207.9 |
| methoxycarbonyl | COC(=O)c1ncc(CN)cn1 | COC(=O)c1ncc(CN)c[nH+]1 | 225.1 |
| amino | NCc1cnc(N)nc1 | NCc1cnc(N)[nH+]c1 | 224.8 |
| aminomethyl | NCc1cnc(CN)nc1 | NCc1cnc(CN)[nH+]c1 | 232.4 |
| ethynyl | C#Cc1ncc(CN)cn1 | C#Cc1ncc(CN)c[nH+]1 | 220.8 |
| carboxy | NCc1cnc(C(=O)O)nc1 | NCc1cnc(C(=O)O)[nH+]c1 | 218.9 |
| trifluoromethyl | NCc1cnc(C(F)(F)F)nc1 | NCc1cnc(C(F)(F)F)[nH+]c1 | 211.2 |
| fluoro | NCc1cnc(F)nc1 | NCc1cnc(F)[nH+]c1 | 210.4 |
| acetoxy | CC(=O)Oc1ncc(CN)cn1 | CC(=O)Oc1ncc(CN)c[nH+]1 | 223.8 |
| phenyl | NCc1cnc(-c2ccccc2)nc1 | NCc1cnc(-c2ccccc2)[nH+]c1 | 226.0 |
| bromo | NCc1cnc(Br)nc1 | NCc1cnc(Br)[nH+]c1 | 215.8 |